## Torsional energies of COCC(C)=O (computed, gas phase, the rest relaxed at each angle, atoms numbered as in the SMILES, hydrogens last, from a machine-learned potential, ±0.4 kJ/mol)

| O2-C3-C4-C5 angle (degrees) | torsional energy (kJ/mol) |
| --- | --- |
| -120 | 11.5 |
| -60 | 2.9 |
| 0 | 2.8 |
| 60 | 2.9 |
| 120 | 11.5 |
| 180 | 2.0 |